**Conformers of C=C[C@H]1CCO[C@@H]1C#CC[P@](C)C1CCCC1, computed (gas phase, atoms numbered as in the SMILES, hydrogens last, from a machine-learned potential, ±0.1 kcal/mol)**

conformer,shape,energy above the lowest (kcal/mol)
1,C1-C2-C3-C4 126°; C9-C10-P11-C12 52°; C10-P11-C13-C14 179°,0.00
2,C1-C2-C3-C4 122°; C9-C10-P11-C12 54°; C10-P11-C13-C14 178°,0.19
3,C1-C2-C3-C4 -96°; C9-C10-P11-C12 54°; C10-P11-C13-C14 176°,0.94
4,C1-C2-C3-C4 132°; C9-C10-P11-C12 -67°; C10-P11-C13-C14 -71°,1.47
5,C1-C2-C3-C4 127°; C9-C10-P11-C12 -67°; C10-P11-C13-C14 -66°,1.95